# Isomers of C10H16, computed (gas phase, 298.15 K, from a machine-learned potential, ±0.2 kcal/mol)

| isomer | ΔH relative to the lowest isomer listed (kcal/mol) |
| --- | --- |
| C#C[C@@H]1CC[C@H](C(C)C)C1 | 0.0 |
| C#C[C@@H]1CC[C@@H](C(C)C)C1 | 0.0 |